Proton affinities, computed (gas phase, 298.15 K, machine-learned potential, ±0.5 kcal/mol):

**COC(=O)CNCCO**

ion formed: atom, proton affinity (kcal/mol)
COC(=O)C[NH2+]CCO: N, 227.3
COC(=[OH+])CNCCO: O, 215.7

**COC(=O)CNCCl**

COC(=O)C[NH2+]CCl: N, 210.9
COC(=[OH+])CNCCl: O, 202.4